**Calculated enthalpies of isomers of C12H14OS (gas phase, 298.15 K, ±0.6 kcal/mol)**

isomer: relative enthalpy (kcal/mol)
CSCC(=O)/C=C/Cc1ccccc1: 2.2
O=C(/C=C/CCc1ccccc1)CS: 1.9
CSC/C=C/C(=O)Cc1ccccc1: 1.3
O=C(/C=C/CS)CCc1ccccc1: 0.0